**Proton affinities, computed (gas phase, 298.15 K, from a machine-learned potential, ±0.02 eV)**

CC#CC(CC(F)F)OC(C)=O:

ion formed: atom, proton affinity (eV)
- CC#CC(CC(F)F)OC(C)=[OH+]: O, 8.724
- CC#CC(CC(F)F)[OH+]C(C)=O: O, 8.082

COC(=O)c1cncc(C2CC2)c1:

- COC(=O)c1c[nH+]cc(C2CC2)c1: N, 9.778
- COC(=[OH+])c1cncc(C2CC2)c1: O, 8.668
- C[OH+]C(=O)c1cncc(C2CC2)c1: O, 7.785

Nc1c[nH]c2cc(C3CC3)ccc12:

- [NH3+]c1c[nH]c2cc(C3CC3)ccc12: N, 9.481